Computed positions (Å), a molecule relaxed and distorted. Atoms in the order of the SMILES, hydrogens last

C=CC(=O)C[SiH3]

3.424 eV higher:
atom	x (Å)	y (Å)	z (Å)
C1	1.287	-1.299	-1.052
C2	1.719	-0.577	0.206
C3	0.782	-0.080	1.074
O4	0.921	0.499	1.976
C5	-0.787	-0.355	0.769
Si6	-1.493	1.181	-0.332
H7	2.157	-1.628	-1.715
H8	0.290	-1.395	-1.385
H9	2.693	-0.422	0.405
H10	-1.415	-0.260	1.631
H11	-0.855	-1.072	0.203
H12	-1.278	2.540	0.253
H13	-0.749	1.310	-1.640
H14	-2.895	1.055	-0.452

Relaxed:
atom	x (Å)	y (Å)	z (Å)
C1	1.356	-1.212	-1.051
C2	1.632	-0.590	0.098
C3	0.622	-0.043	1.036
O4	0.997	0.543	2.035
C5	-0.843	-0.181	0.726
Si6	-1.484	1.256	-0.310
H7	2.148	-1.572	-1.692
H8	0.343	-1.373	-1.389
H9	2.654	-0.429	0.415
H10	-1.383	-0.166	1.671
H11	-1.064	-1.114	0.209
H12	-1.256	2.523	0.403
H13	-0.791	1.291	-1.612
H14	-2.929	1.066	-0.540